Isomers (calculated, isolated molecules, 298.15 K)

C7H13F2NO2 (±0.9 kJ/mol):

isomer               ΔH relative to the lowest isomer listed (kJ/mol)
COCC/N=C(\CC(F)F)OC  0.0
COCC/N=C(/CC(F)F)OC  24.0

C8H16N2OS (±0.9 kJ/mol):

isomer                           ΔH relative to the lowest isomer listed (kJ/mol)
CO[C@@H]1SCC[C@H]2NCNC[C@H]12    0.0
CO[C@@H]1SCC[C@@H]2NCNC[C@H]21   6.0
CO[C@@H]1SCC[C@@H]2NCNC[C@@H]21  10.6
CO[C@@H]1SCC[C@H]2NCNC[C@@H]12   24.6

C9H14O3 (±0.9 kJ/mol):

isomer                         ΔH relative to the lowest isomer listed (kJ/mol)
O=C[C@H]1CC[C@H](CC(=O)O)CC1   0.0
O=C[C@H]1CC[C@@H](CC(=O)O)CC1  0.6

C11H11N (±0.9 kJ/mol):

isomer                ΔH relative to the lowest isomer listed (kJ/mol)
C/C=C/Cc1ccc(C#N)cc1  0.0
C/C=C\Cc1ccc(C#N)cc1  5.0

C6H7ClO2 (±0.8 kJ/mol):

isomer              ΔH relative to the lowest isomer listed (kJ/mol)
O=C(O)C/C=C/C=C\Cl  0.0
O=C(O)C/C=C/C=C/Cl  2.4
O=C(O)C/C=C\C=C/Cl  5.9
O=C(O)C/C=C\C=C\Cl  6.9

C6H7NO4 (±0.9 kJ/mol):

isomer                                ΔH relative to the lowest isomer listed (kJ/mol)
O=C1NC(=O)[C@@H](O)[C@@H]1[C@@H]1CO1  0.0
O=C1NC(=O)[C@@H](O)[C@@H]1[C@H]1CO1   3.8
O=C1NC(=O)[C@@H](O)[C@H]1[C@@H]1CO1   6.4
O=C1NC(=O)[C@@H](O)[C@H]1[C@H]1CO1    14.2

C7H6N2S (±1.9 kJ/mol):

isomer                ΔH relative to the lowest isomer listed (kJ/mol)
Sc1nc2ccccc2[nH]1     0.0
Sc1ccc2nc[nH]c2c1     6.2
c1csc(-c2ccn[nH]2)c1  96.2

C7H15N3 (±0.8 kJ/mol):

isomer                    ΔH relative to the lowest isomer listed (kJ/mol)
C1C[C@@H]2CNCN[C@H]2CN1   0.0
C1C[C@@H]2CNCN[C@@H]2CN1  9.3